Conformers, computed (isolated molecules, atoms numbered as in the SMILES, hydrogens last, from a machine-learned potential, ±0.4 kJ/mol)

CC(C)CS(=O)(=O)[C@@H]1C[C@@H]2CCN[C@H]2N[C@@]1(CBr)NN:

conformer: shape, ΔE (kJ/mol)
1: C1-C2-C4-S5 169°; C2-C4-S5-O6 -31°; C4-S5-C8-C9 -126°; N15-C16-C17-Br18 41°; N15-C16-N19-N20 63°; S5 on C8 equatorial; C11 on C10 equatorial; N13 on C14 equatorial; C17 on C16 axial; N19 on C16 equatorial; hydrogen bond N19-H···O7 2.27 Å; hydrogen bond N20-H···N15 2.23 Å, 0.0
2: C1-C2-C4-S5 -68°; C2-C4-S5-O6 -155°; C4-S5-C8-C9 -174°; N15-C16-C17-Br18 34°; N15-C16-N19-N20 -53°; S5 on C8 equatorial; C11 on C10 equatorial; N13 on C14 equatorial; C17 on C16 axial; N19 on C16 equatorial, 2.5
3: C1-C2-C4-S5 -166°; C2-C4-S5-O6 53°; C4-S5-C8-C9 -79°; N15-C16-C17-Br18 50°; N15-C16-N19-N20 59°; S5 on C8 equatorial; C11 on C10 equatorial; N13 on C14 equatorial; C17 on C16 axial; N19 on C16 equatorial, 6.3
4: C1-C2-C4-S5 162°; C2-C4-S5-O6 -150°; C4-S5-C8-C9 -179°; N15-C16-C17-Br18 50°; N15-C16-N19-N20 46°; S5 on C8 equatorial; C11 on C10 equatorial; N13 on C14 equatorial; C17 on C16 axial; N19 on C16 equatorial, 7.6
5: C1-C2-C4-S5 82°; C2-C4-S5-O6 -47°; C4-S5-C8-C9 -177°; N15-C16-C17-Br18 35°; N15-C16-N19-N20 -53°; S5 on C8 equatorial; C11 on C10 equatorial; N13 on C14 equatorial; C17 on C16 axial; N19 on C16 equatorial, 14.9

CC(C)CS(=O)(=O)[C@@H]1C[C@@H]2CCN[C@H]2N[C@]1(CBr)NN:

1: C1-C2-C4-S5 68°; C2-C4-S5-O6 48°; C4-S5-C8-C9 40°; N15-C16-C17-Br18 64°; N15-C16-N19-N20 51°; S5 on C8 equatorial; C11 on C10 equatorial; N13 on C14 equatorial; C17 on C16 equatorial; N19 on C16 axial; hydrogen bond N19-H···O6 2.29 Å, 0.0
2: C1-C2-C4-S5 160°; C2-C4-S5-O6 -176°; C4-S5-C8-C9 -42°; N15-C16-C17-Br18 -54°; N15-C16-N19-N20 49°; S5 on C8 equatorial; C11 on C10 equatorial; N13 on C14 equatorial; C17 on C16 equatorial; N19 on C16 axial; hydrogen bond N19-H···O6 2.13 Å, 4.1
3: C1-C2-C4-S5 -76°; C2-C4-S5-O6 71°; C4-S5-C8-C9 -75°; N15-C16-C17-Br18 65°; N15-C16-N19-N20 168°; S5 on C8 equatorial; C11 on C10 equatorial; N13 on C14 equatorial; C17 on C16 equatorial; N19 on C16 axial, 5.9
4: C1-C2-C4-S5 -170°; C2-C4-S5-O6 48°; C4-S5-C8-C9 -179°; N15-C16-C17-Br18 69°; N15-C16-N19-N20 158°; S5 on C8 equatorial; C11 on C10 equatorial; N13 on C14 equatorial; C17 on C16 equatorial; N19 on C16 axial, 6.1
5: C1-C2-C4-S5 -172°; C2-C4-S5-O6 153°; C4-S5-C8-C9 -74°; N15-C16-C17-Br18 -64°; N15-C16-N19-N20 168°; S5 on C8 equatorial; C11 on C10 equatorial; N13 on C14 equatorial; C17 on C16 equatorial; N19 on C16 axial, 8.1

CO/C=C/c1cnc(OCS)c(S(=O)(=O)CC#N)c1:

1: C1-O2-C3-C4 -1°; C3-C4-C5-C6 164°; N7-C8-O9-C10 5°; C8-O9-C10-S11 79°; O9-C10-S11-H28 -79°, 0.0
2: C1-O2-C3-C4 -1°; C3-C4-C5-C6 159°; N7-C8-O9-C10 5°; C8-O9-C10-S11 76°; O9-C10-S11-H28 -82°, 3.5
3: C1-O2-C3-C4 -1°; C3-C4-C5-C6 164°; N7-C8-O9-C10 4°; C8-O9-C10-S11 78°; O9-C10-S11-H28 -80°, 9.0
4: C1-O2-C3-C4 174°; C3-C4-C5-C6 169°; N7-C8-O9-C10 5°; C8-O9-C10-S11 76°; O9-C10-S11-H28 -81°, 9.7
5: C1-O2-C3-C4 168°; C3-C4-C5-C6 161°; N7-C8-O9-C10 4°; C8-O9-C10-S11 -176°; O9-C10-S11-H28 -71°, 13.1

CO/C=C\c1cnc(OCS)c(S(=O)(=O)CC#N)c1:

1: C1-O2-C3-C4 179°; C3-C4-C5-C6 -179°; N7-C8-O9-C10 6°; C8-O9-C10-S11 78°; O9-C10-S11-H28 -80°, 0.0
2: C1-O2-C3-C4 -179°; C3-C4-C5-C6 177°; N7-C8-O9-C10 2°; C8-O9-C10-S11 -175°; O9-C10-S11-H28 -72°, 6.8
3: C1-O2-C3-C4 176°; C3-C4-C5-C6 2°; N7-C8-O9-C10 -3°; C8-O9-C10-S11 173°; O9-C10-S11-H28 71°, 8.8
4: C1-O2-C3-C4 175°; C3-C4-C5-C6 2°; N7-C8-O9-C10 3°; C8-O9-C10-S11 79°; O9-C10-S11-H28 -80°, 10.3
5: C1-O2-C3-C4 -174°; C3-C4-C5-C6 -2°; N7-C8-O9-C10 0°; C8-O9-C10-S11 169°; O9-C10-S11-H28 -81°, 11.6

C=C(C)[C@@H]1O[C@@H]1C#N:

1: C1-C2-C4-O5 -7°, 0.0
2: C1-C2-C4-O5 -157°, 1.4

15
C=C(C)[C@@H]1O[C@@H]1C#N conformer 1, 0.0 kJ/mol
C 0.05 0.30 -1.73
C -0.50 -0.06 -0.57
C -1.27 -1.34 -0.36
C -0.37 0.79 0.64
O 0.47 1.93 0.57
C 0.88 0.86 1.42
C 2.05 0.11 0.98
N 2.98 -0.50 0.68
H -0.04 -0.32 -2.60
H 0.59 1.23 -1.81
H -2.27 -1.14 0.03
H -0.76 -1.98 0.36
H -1.37 -1.88 -1.30
H -1.28 0.94 1.21
H 0.84 1.06 2.48

15
C=C(C)[C@@H]1O[C@@H]1C#N conformer 2, 1.4 kJ/mol
C 1.89 -0.68 0.57
C 0.59 -0.42 0.42
C -0.45 -1.49 0.30
C 0.16 1.00 0.43
O -1.19 1.30 0.78
C -0.76 1.62 -0.54
C -1.36 0.87 -1.62
N -1.82 0.31 -2.53
H 2.26 -1.69 0.56
H 2.62 0.12 0.69
H 0.01 -2.47 0.42
H -1.22 -1.36 1.06
H -0.95 -1.46 -0.67
H 0.88 1.69 0.86
H -0.66 2.67 -0.75

C=C(C)[C@@H]1O[C@H]1C#N:

1: C1-C2-C4-O5 -3°, 0.0
2: C1-C2-C4-O5 111°, 5.6

15
C=C(C)[C@@H]1O[C@H]1C#N conformer 1, 0.0 kJ/mol
C -0.01 1.68 1.02
C -0.50 0.68 0.30
C -1.66 0.81 -0.65
C 0.07 -0.69 0.39
O 1.21 -0.87 1.22
C 1.40 -0.98 -0.19
C 1.70 -2.31 -0.69
N 1.93 -3.36 -1.12
H -0.43 2.68 0.95
H 0.82 1.52 1.70
H -1.36 0.52 -1.66
H -2.02 1.84 -0.68
H -2.48 0.16 -0.36
H -0.63 -1.51 0.42
H 1.96 -0.17 -0.64

15
C=C(C)[C@@H]1O[C@H]1C#N conformer 2, 5.6 kJ/mol
C 1.70 -0.51 -0.29
C 0.43 -0.34 -0.66
C -0.06 -0.43 -2.07
C -0.63 -0.08 0.35
O -1.22 1.23 0.33
C -0.42 0.87 1.45
C -1.14 0.70 2.71
N -1.69 0.55 3.71
H 2.46 -0.71 -1.03
H 2.00 -0.45 0.74
H -0.79 -1.23 -2.18
H 0.76 -0.61 -2.76
H -0.56 0.50 -2.35
H -1.37 -0.86 0.51
H 0.52 1.38 1.54